Calculated enthalpies of isomers (isolated molecules, 298.15 K)

C8H11FO2S (±0.2 kcal/mol)

{"isomer": "O[C@@H](CCF)[C@H](O)c1cccs1", "enthalpy_above_the_lowest_of_these_kcal_per_mol": 0.3}
{"isomer": "O[C@H](CCF)[C@H](O)c1cccs1", "enthalpy_above_the_lowest_of_these_kcal_per_mol": 0.0}

C15H17N3O4 (±0.3 kcal/mol)

{"isomer": "COC(=O)[C@H]1CCCC[C@@H]1NC(=O)c1cnc2conc2c1", "enthalpy_above_the_lowest_of_these_kcal_per_mol": 2.7}
{"isomer": "COC(=O)[C@H]1CCCC[C@H]1NC(=O)c1cnc2conc2c1", "enthalpy_above_the_lowest_of_these_kcal_per_mol": 0.0}

C8H16NO2PS (±0.2 kcal/mol)

{"isomer": "C=C[C@H](N/C=C/S(C)(=O)=O)P(C)C", "enthalpy_above_the_lowest_of_these_kcal_per_mol": 0.7}
{"isomer": "C=C[C@H](N/C=C\\S(C)(=O)=O)P(C)C", "enthalpy_above_the_lowest_of_these_kcal_per_mol": 0.0}

C8H12O4S2 (±0.6 kcal/mol)

{"isomer": "CS(=O)(=O)COCOCc1cccs1", "enthalpy_above_the_lowest_of_these_kcal_per_mol": 22.6}
{"isomer": "CS(=O)(=O)[C@H](O)[C@@H](O)Cc1cccs1", "enthalpy_above_the_lowest_of_these_kcal_per_mol": 0.0}

C13H14O4 (±0.7 kcal/mol)

{"isomer": "CC(=O)C[C@H]1C(=O)OC[C@H]1Oc1ccccc1", "enthalpy_above_the_lowest_of_these_kcal_per_mol": 12.9}
{"isomer": "CC(=O)CC(=O)OC(=O)CCc1ccccc1", "enthalpy_above_the_lowest_of_these_kcal_per_mol": 0.0}

C13H13NO4 (±0.3 kcal/mol)

{"isomer": "COC(=O)[C@H]1C(=O)NC(=O)[C@H]1Cc1ccccc1", "enthalpy_above_the_lowest_of_these_kcal_per_mol": 1.7}
{"isomer": "COC(=O)[C@H]1C(=O)NC(=O)[C@@H]1Cc1ccccc1", "enthalpy_above_the_lowest_of_these_kcal_per_mol": 0.0}

C3H7ClOS (±0.3 kcal/mol)

{"isomer": "C[S@](=O)CCCl", "enthalpy_above_the_lowest_of_these_kcal_per_mol": 18.4}
{"isomer": "OCCSCCl", "enthalpy_above_the_lowest_of_these_kcal_per_mol": 8.7}
{"isomer": "CS[C@H](O)CCl", "enthalpy_above_the_lowest_of_these_kcal_per_mol": 4.6}
{"isomer": "O[C@H](Cl)CCS", "enthalpy_above_the_lowest_of_these_kcal_per_mol": 0.0}

C10H6F4O (±0.7 kcal/mol)

{"isomer": "Fc1ccc(CC#COC(F)(F)F)cc1", "enthalpy_above_the_lowest_of_these_kcal_per_mol": 14.7}
{"isomer": "Fc1ccc(C2=C[C@H]2OC(F)(F)F)cc1", "enthalpy_above_the_lowest_of_these_kcal_per_mol": 8.3}
{"isomer": "Fc1ccc(C=C=COC(F)(F)F)cc1", "enthalpy_above_the_lowest_of_these_kcal_per_mol": 0.1}
{"isomer": "Fc1ccc(C#CCOC(F)(F)F)cc1", "enthalpy_above_the_lowest_of_these_kcal_per_mol": 0.0}